Reaction enthalpies from bond strengths (calculated, isolated molecules, 298.15 K, bond dissociation enthalpies in kcal/mol, ±0.5 kcal/mol)

Nc1ccc(O)cc1 + Br (hydrogen bromide) → Nc1ccc(O)c(Br)c1 + [H][H] (hydrogen)
Broken: C-H in Nc1ccc(O)cc1 113.1, Br-H in Br (hydrogen bromide) 87.2
Formed: C-Br in Nc1ccc(O)c(Br)c1 84.3, H-H in [H][H] (hydrogen) 104.1
ΔH = 200.3 - 188.4 = 11.9 kcal/mol